Bonds broken and formed, computed (gas phase, 298.15 K, bond dissociation enthalpies in kJ/mol, ±3 kJ/mol):

CC(C)(C)c1ccc2c(CN)c[nH]c2c1 + hydrogen chloride, Cl → CC(C)(C)c1ccc2c(C(N)Cl)c[nH]c2c1 + hydrogen, [H][H]; broken C-H in CC(C)(C)c1ccc2c(CN)c[nH]c2c1 345.4, Cl-H in hydrogen chloride, Cl 431.1; formed C-Cl in CC(C)(C)c1ccc2c(C(N)Cl)c[nH]c2c1 304.4, H-H in hydrogen, [H][H] 435.4; ΔH 776.5 - 739.8 = 36.7 kJ/mol